**Bonds broken and formed, calculated (gas phase, 298.15 K, bond dissociation enthalpies in kcal/mol, from a machine-learned potential, ±0.6 kcal/mol)**

C=Cc1ccnc(C(=O)OC)c1 + water (O) → COC(=O)c1cc(O)ccn1 + ethylene (C=C): ΔH 11.0 kcal/mol
  broken: C-C in C=Cc1ccnc(C(=O)OC)c1 116.0, O-H in water (O) 118.6
  formed: C-O in COC(=O)c1cc(O)ccn1 113.1, C-H in ethylene (C=C) 110.5

C=Cc1ccnc(C(F)(F)F)c1 + water (O) → C=C(O)c1ccnc(C(F)(F)F)c1 + hydrogen ([H][H]): ΔH 14.7 kcal/mol
  broken: C-H in C=Cc1ccnc(C(F)(F)F)c1 103.8, O-H in water (O) 118.6
  formed: C-O in C=C(O)c1ccnc(C(F)(F)F)c1 103.6, H-H in hydrogen ([H][H]) 104.1